Effects of one substituent (computed, gas phase, 298.15 K):

Bond dissociation enthalpy (±0.4 kcal/mol)

substituent: molecule, product, bond dissociation enthalpy (kcal/mol)
- amino: N#CCCCN, [CH2]C#N + [CH2]CN, 84.6
- chloro: N#CCCCCl, [CH2]C#N + [CH2]CCl, 83.2
- 2-hydroxyethyl: N#CCCCCCO, [CH2]C#N + [CH2]CCCO, 83.9
- dimethylamino: CN(C)CCCC#N, [CH2]CN(C)C + [CH2]C#N, 84.2
- methoxy: COCCCC#N, [CH2]COC + [CH2]C#N, 85.1
- methoxycarbonyl: COC(=O)CCCC#N, [CH2]CC(=O)OC + [CH2]C#N, 84.4
- carbamoyl: N#CCCCC(N)=O, [CH2]C#N + [CH2]CC(N)=O, 85.1
- H: CCCC#N, [CH2]C + [CH2]C#N, 83.1
- hydroxy: N#CCCCO, [CH2]C#N + [CH2]CO, 84.5
- methylthio: CSCCCC#N, [CH2]CSC + [CH2]C#N, 82.8
- ethyl: CCCCCC#N, [CH2]CCC + [CH2]C#N, 83.5
- bromo: N#CCCCBr, [CH2]C#N + [CH2]CBr, 81.3
- 4-nitrophenyl: N#CCCCc1ccc([N+](=O)[O-])cc1, [CH2]C#N + [CH2]Cc1ccc([N+](=O)[O-])cc1, 84.4
- benzyl: N#CCCCCc1ccccc1, [CH2]C#N + [CH2]CCc1ccccc1, 83.8
- chloromethyl: N#CCCCCCl, [CH2]C#N + [CH2]CCCl, 83.9
- hydroxymethyl: N#CCCCCO, [CH2]C#N + [CH2]CCO, 84.0
- aminomethyl: N#CCCCCN, [CH2]C#N + [CH2]CCN, 84.1
- isopropyl: CC(C)CCCC#N, [CH2]CC(C)C + [CH2]C#N, 83.4
- acetoxy: CC(=O)OCCCC#N, [CH2]COC(C)=O + [CH2]C#N, 84.4
- cyano: N#CCCCC#N, [CH2]C#N + [CH2]CC#N, 84.0
- cyclopropyl: N#CCCCC1CC1, [CH2]C#N + [CH2]CC1CC1, 84.1
- formyl: N#CCCCC=O, [CH2]C#N + [CH2]CC=O, 84.0
- dihydroxyboryl: N#CCCCB(O)O, [CH2]C#N + [CH2]CB(O)O, 82.2
- methylperoxy: COOCCCC#N, [CH2]COOC + [CH2]C#N, 85.3
- phenyl: N#CCCCc1ccccc1, [CH2]C#N + [CH2]Cc1ccccc1, 85.0
- vinyl: C=CCCCC#N, [CH2]CC=C + [CH2]C#N, 84.3
- trifluoromethyl: N#CCCCC(F)(F)F, [CH2]C#N + [CH2]CC(F)(F)F, 83.2
- acetamido: CC(=O)NCCCC#N, [CH2]CNC(C)=O + [CH2]C#N, 85.3
- acetyl: CC(=O)CCCC#N, [CH2]CC(C)=O + [CH2]C#N, 84.6
- cyanomethyl: N#CCCCCC#N, [CH2]C#N + [CH2]CCC#N, 83.5
- methyl: CCCCC#N, [CH2]CC + [CH2]C#N, 83.5
- carboxy: N#CCCCC(=O)O, [CH2]C#N + [CH2]CC(=O)O, 84.1
- fluoro: N#CCCCF, [CH2]C#N + [CH2]CF, 84.2
- phosphono: N#CCCCP(=O)(O)O, [CH2]C#N + [CH2]CP(=O)(O)O, 82.9
- mercapto: N#CCCCS, [CH2]C#N + [CH2]CS, 82.8
- ethynyl: C#CCCCC#N, C#CC[CH2] + [CH2]C#N, 84.6
- nitro: N#CCCC[N+](=O)[O-], [CH2]C#N + [CH2]C[N+](=O)[O-], 83.3
- methylsulfonyl: CS(=O)(=O)CCCC#N, [CH2]CS(C)(=O)=O + [CH2]C#N, 82.5
- tert-butyl: CC(C)(C)CCCC#N, [CH2]CC(C)(C)C + [CH2]C#N, 83.0

Hydrogenation of the C=O bond with [H][H] (±0.8 kcal/mol)

substituent: molecule, product, reaction enthalpy (kcal/mol)
- acetoxy: COc1ccc(CC(=O)COC(C)=O)cc1, COc1ccc(CC(O)COC(C)=O)cc1, -17.0
- propargyl: C#CCCC(=O)Cc1ccc(OC)cc1, C#CCCC(O)Cc1ccc(OC)cc1, -15.8
- bromo: COc1ccc(CC(=O)CBr)cc1, COc1ccc(CC(O)CBr)cc1, -18.1
- 2-hydroxyethyl: COc1ccc(CC(=O)CCCO)cc1, COc1ccc(CC(O)CCCO)cc1, -15.1
- H: COc1ccc(CC(C)=O)cc1, COc1ccc(CC(C)O)cc1, -15.4
- silyl: COc1ccc(CC(=O)C[SiH3])cc1, COc1ccc(CC(O)C[SiH3])cc1, -13.4

Proton affinity (±0.6 kcal/mol)

substituent: molecule, product, proton affinity (kcal/mol)
- nitro: CC(=O)CC(=O)c1cccc([N+](=O)[O-])c1, CC(=O)CC(=[OH+])c1cccc([N+](=O)[O-])c1, 207.3
- trifluoromethyl: CC(=O)CC(=O)c1cccc(C(F)(F)F)c1, CC(=O)CC(=[OH+])c1cccc(C(F)(F)F)c1, 209.4
- isopropyl: CC(=O)CC(=O)c1cccc(C(C)C)c1, CC(=O)CC(=[OH+])c1cccc(C(C)C)c1, 216.7
- methyl: CC(=O)CC(=O)c1cccc(C)c1, CC(=O)CC(=[OH+])c1cccc(C)c1, 216.3
- cyano: CC(=O)CC(=O)c1cccc(C#N)c1, CC(=O)CC(=[OH+])c1cccc(C#N)c1, 206.9
- aminomethyl: CC(=O)CC(=O)c1cccc(CN)c1, CC(=O)CC(=[OH+])c1cccc(CN)c1, 208.5
- dimethylamino: CC(=O)CC(=O)c1cccc(N(C)C)c1, CC(=O)CC(=[OH+])c1cccc(N(C)C)c1, 219.3
- bromo: CC(=O)CC(=O)c1cccc(Br)c1, CC(=O)CC(=[OH+])c1cccc(Br)c1, 211.6
- acetamido: CC(=O)CC(=O)c1cccc(NC(C)=O)c1, CC(=O)CC(=[OH+])c1cccc(NC(C)=O)c1, 218.9
- hydroxymethyl: CC(=O)CC(=O)c1cccc(CO)c1, CC(=O)CC(=[OH+])c1cccc(CO)c1, 216.8
- acetyl: CC(=O)CC(=O)c1cccc(C(C)=O)c1, CC(=O)CC(=[OH+])c1cccc(C(C)=O)c1, 213.3
- mercapto: CC(=O)CC(=O)c1cccc(S)c1, CC(=O)CC(=[OH+])c1cccc(S)c1, 202.3
- ethynyl: C#Cc1cccc(C(=O)CC(C)=O)c1, C#Cc1cccc(C(=[OH+])CC(C)=O)c1, 213.5
- methylsulfonyl: CC(=O)CC(=O)c1cccc(S(C)(=O)=O)c1, CC(=O)CC(=[OH+])c1cccc(S(C)(=O)=O)c1, 209.4
- acetoxy: CC(=O)CC(=O)c1cccc(OC(C)=O)c1, CC(=O)CC(=[OH+])c1cccc(OC(C)=O)c1, 215.7
- tert-butyl: CC(=O)CC(=O)c1cccc(C(C)(C)C)c1, CC(=O)CC(=[OH+])c1cccc(C(C)(C)C)c1, 217.0
- chloro: CC(=O)CC(=O)c1cccc(Cl)c1, CC(=O)CC(=[OH+])c1cccc(Cl)c1, 211.4
- phenyl: CC(=O)CC(=O)c1cccc(-c2ccccc2)c1, CC(=O)CC(=[OH+])c1cccc(-c2ccccc2)c1, 215.8
- methoxy: COc1cccc(C(=O)CC(C)=O)c1, COc1cccc(C(=[OH+])CC(C)=O)c1, 216.1
- H: CC(=O)CC(=O)c1ccccc1, CC(=O)CC(=[OH+])c1ccccc1, 214.6
- carbamoyl: CC(=O)CC(=O)c1cccc(C(N)=O)c1, CC(=O)CC(=[OH+])c1cccc(C(N)=O)c1, 213.0
- hydroxy: CC(=O)CC(=O)c1cccc(O)c1, CC(=O)CC(=[OH+])c1cccc(O)c1, 214.5
- vinyl: C=Cc1cccc(C(=O)CC(C)=O)c1, C=Cc1cccc(C(=[OH+])CC(C)=O)c1, 215.0
- cyclopropyl: CC(=O)CC(=O)c1cccc(C2CC2)c1, CC(=O)CC(=[OH+])c1cccc(C2CC2)c1, 217.8
- carboxy: CC(=O)CC(=O)c1cccc(C(=O)O)c1, CC(=O)CC(=[OH+])c1cccc(C(=O)O)c1, 211.8
- methylthio: CSc1cccc(C(=O)CC(C)=O)c1, CSc1cccc(C(=[OH+])CC(C)=O)c1, 214.9
- amino: CC(=O)CC(=O)c1cccc(N)c1, CC(=O)CC(=[OH+])c1cccc(N)c1, 218.0
- formyl: CC(=O)CC(=O)c1cccc(C=O)c1, CC(=O)CC(=[OH+])c1cccc(C=O)c1, 211.5
- ethyl: CCc1cccc(C(=O)CC(C)=O)c1, CCc1cccc(C(=[OH+])CC(C)=O)c1, 216.5
- fluoro: CC(=O)CC(=O)c1cccc(F)c1, CC(=O)CC(=[OH+])c1cccc(F)c1, 211.1
- methoxycarbonyl: COC(=O)c1cccc(C(=O)CC(C)=O)c1, COC(=O)c1cccc(C(=[OH+])CC(C)=O)c1, 213.2